## Reaction thermochemistry (computed, isolated molecules, 298.15 K, ±0.03 eV)

reaction: type; reaction enthalpy (eV)
- N#CC1CC(S)OC1=O + chlorine, ClCl → N#CC1C(=O)OC(S)C1Cl + hydrogen chloride, Cl: chlorination of a saturated carbon; -1.072
- N#CC1CCC(=O)O1 + chlorine, ClCl → N#CC1CC(Cl)C(=O)O1 + hydrogen chloride, Cl: chlorination of a saturated carbon; -1.055